# Conformers (computed, isolated molecules, atoms numbered as in the SMILES, hydrogens last, ±0.4 kJ/mol)

## CCC[C@H](C)c1ccc(N[C@H](CCOCCO)C2CCC2)nn1

conformer: shape | relative energy (kJ/mol)
- 1: C1-C2-C3-C4 179°; C2-C3-C4-C5 -176°; C3-C4-C6-C7 -123°; C8-C9-N10-C11 -24°; C9-N10-C11-C12 -145°; hydrogen bond O17-H···N22 1.91 Å | 0.0
- 2: C1-C2-C3-C4 -59°; C2-C3-C4-C5 -58°; C3-C4-C6-C7 -96°; C8-C9-N10-C11 170°; C9-N10-C11-C12 -74°; hydrogen bond N10-H···O17 2.24 Å | 5.7
- 3: C1-C2-C3-C4 -98°; C2-C3-C4-C5 59°; C3-C4-C6-C7 107°; C8-C9-N10-C11 -24°; C9-N10-C11-C12 -70°; hydrogen bond N10-H···O17 2.14 Å; hydrogen bond O17-H···N22 1.92 Å | 6.6
- 4: C1-C2-C3-C4 178°; C2-C3-C4-C5 -176°; C3-C4-C6-C7 60°; C8-C9-N10-C11 -165°; C9-N10-C11-C12 -143° | 6.7
- 5: C1-C2-C3-C4 61°; C2-C3-C4-C5 179°; C3-C4-C6-C7 -121°; C8-C9-N10-C11 -164°; C9-N10-C11-C12 -107° | 9.5

## CCC[C@H](C)c1ccc(N[C@@H](CCOCCO)C2CCC2)nn1

- 1: C1-C2-C3-C4 -81°; C2-C3-C4-C5 -173°; C3-C4-C6-C7 -120°; C8-C9-N10-C11 -29°; C9-N10-C11-C12 118°; hydrogen bond O17-H···O14 2.29 Å | 0.0
- 2: C1-C2-C3-C4 -176°; C2-C3-C4-C5 -63°; C3-C4-C6-C7 -119°; C8-C9-N10-C11 168°; C9-N10-C11-C12 84° | 8.2
- 3: C1-C2-C3-C4 -58°; C2-C3-C4-C5 -58°; C3-C4-C6-C7 74°; C8-C9-N10-C11 -23°; C9-N10-C11-C12 157° | 10.2
- 4: C1-C2-C3-C4 -177°; C2-C3-C4-C5 -174°; C3-C4-C6-C7 -148°; C8-C9-N10-C11 164°; C9-N10-C11-C12 84° | 12.5
- 5: C1-C2-C3-C4 -58°; C2-C3-C4-C5 -58°; C3-C4-C6-C7 67°; C8-C9-N10-C11 168°; C9-N10-C11-C12 159°; hydrogen bond N10-H···O14 2.09 Å | 14.2

## COc1ccn[nH]1

conformer: shape; relative energy (kJ/mol)
- 1: C1-O2-C3-C4 0°; 0.0
- 2: C1-O2-C3-C4 -179°; 12.8